Hydration of the carbonyl group with O by substituent, computed (isolated molecules, 298.15 K, ±0.6 kcal/mol)

substituent	molecule	product	reaction enthalpy (kcal/mol)
carboxy	O=CC(CB(O)O)C(=O)O	O=C(O)C(CB(O)O)C(O)O	-9.6
methylsulfonyl	CS(=O)(=O)C(C=O)CB(O)O	CS(=O)(=O)C(CB(O)O)C(O)O	-9.1
4-methylphenyl	Cc1ccc(C(C=O)CB(O)O)cc1	Cc1ccc(C(CB(O)O)C(O)O)cc1	-7.5
cyanomethyl	N#CCC(C=O)CB(O)O	N#CCC(CB(O)O)C(O)O	-6.7
H	O=CCCB(O)O	OB(O)CCC(O)O	-4.1
isopropyl	CC(C)C(C=O)CB(O)O	CC(C)C(CB(O)O)C(O)O	-3.9